Computed geometry and vibrations of N[C@H](CF)C(=O)NCCc1ccccc1, C11H15FN2O (gas phase, Å, at the energy minimum):

30
N[C@H](CF)C(=O)NCCc1ccccc1 C11H15FN2O
H 2.0583 -2.3500 -1.1144
C -0.9853 -1.5919 -0.0777
H 0.2360 -2.9789 3.3052
C -0.1098 -2.5859 2.3594
H 0.8432 -1.3644 -1.9229
H 1.1254 1.1611 0.5505
H 2.8098 -0.4303 0.2082
C -1.6692 2.1124 -1.0015
C 0.6716 1.5180 -1.3662
H 2.8270 -0.0350 -1.5141
C 1.3632 -1.5193 -0.9787
H 1.8518 -2.5420 1.4960
N 1.3603 0.8960 -0.3929
C -1.4645 -2.3347 2.1636
C 0.7996 -2.3384 1.3381
H -1.8313 1.2948 -0.2983
C -1.9007 -1.8388 0.9409
H -2.9525 -1.6476 0.7784
H -0.1388 3.4537 -1.6046
C 2.1825 -0.2634 -0.6662
H -1.8760 1.7928 -2.0195
H 0.7928 3.6460 0.5469
H -1.3265 -1.2137 -1.0334
O 0.7363 1.2236 -2.5509
C -0.2538 2.6352 -0.8890
N 0.0030 3.0167 0.4943
H -2.1731 -2.5298 2.9558
H -0.7965 3.5204 0.8561
C 0.3742 -1.8372 0.1068
F -2.5570 3.1306 -0.6699

Harmonic vibrations (cm^-1): 13, 31, 43, 56, 99, 112, 139, 188, 236, 252, 280, 326, 335, 358, 412, 416, 458, 498, 543, 575, 623, 629, 702, 712, 742, 760, 782, 859, 862, 898, 910, 933, 963, 975, 989, 1006, 1019, 1044, 1050, 1056, 1069, 1109, 1134, 1162, 1173, 1198, 1220, 1224, 1235, 1271, 1292, 1302, 1331, 1343, 1358, 1378, 1384, 1402, 1431, 1482, 1485, 1499, 1514, 1534, 1567, 1633, 1655, 1668, 1739, 3038, 3049, 3063, 3066, 3107, 3121, 3145, 3163, 3168, 3185, 3193, 3206, 3511, 3592, 3596
Zero-point energy: 158.5 kcal/mol
Entropy at 298.15 K (vibrations below 60 cm^-1 counted as 60): 507.5 J/(mol K)
Rotational constants (GHz): 0.819, 0.404, 0.322